## Tautomers, computed (gas phase, 298.15 K, from a machine-learned potential, ±3 kJ/mol)

tautomer A                      tautomer B                        ΔH (A to B) (kJ/mol)  ΔG (A to B) (kJ/mol)
COC(=O)c1cc(C(N)=O)cc(C#N)n1    COC(=O)c1cc(C(=N)O)cc(C#N)n1      51                    52
COC(=O)c1cc(NC(C)=O)cc(CN)n1    C=C(O)Nc1cc(CN)nc(C(=O)OC)c1      98                    102
COC(=O)c1cc(NC(C)=O)cc(CN)n1    COC(=O)c1cc(N=C(C)O)cc(CN)n1      47                    50
COC(=O)c1cc(NC(C)=O)cc(CN)n1    C=C(O)N=c1cc(CN)[nH]c(C(=O)OC)c1  131                   136
COC(=O)c1cc(NC(C)=O)cc(CN)n1    COC(=O)c1cc(=NC(C)=O)cc(CN)[nH]1  48                    51
COC(=O)c1cc(NC(C)=O)cc(F)n1     COC(=O)c1cc(=NC(C)=O)cc(F)[nH]1   80                    80
COC(=O)c1cc(NC(C)=O)cc(F)n1     C=C(O)Nc1cc(F)nc(C(=O)OC)c1       98                    101
COC(=O)c1cc(NC(C)=O)cc(F)n1     COC(=O)c1cc(N=C(C)O)cc(F)n1       43                    45
COC(=O)c1cc(NC(C)=O)cc(F)n1     C=C(O)N=c1cc(F)[nH]c(C(=O)OC)c1   153                   155
COc1cc(-c2ccccc2)cc(OC(C)=O)n1  C=C(O)Oc1cc(-c2ccccc2)cc(OC)n1    90                    95
COc1cc(C(N)=O)nc(N(C)C)c1       COc1cc(C(=N)O)nc(N(C)C)c1         47                    50
COc1cc(CN)nc(C(C)=O)c1          C=C(O)c1cc(OC)cc(CN)n1            38                    41
COc1cc(N(C)C)cc(OC(C)=O)n1      C=C(O)Oc1cc(N(C)C)cc(OC)n1        87                    92
COc1cc(N)nc(C(N)=O)c1           COc1cc(C(=N)O)[nH]c(=N)c1         124                   126
COc1cc(N)nc(C(N)=O)c1           COc1cc(C(N)=O)[nH]c(=N)c1         73                    73
COc1cc(N)nc(C(N)=O)c1           COc1cc(N)nc(C(=N)O)c1             48                    50
COc1cc(N)nc(N(C)C)c1            COc1cc(N(C)C)[nH]c(=N)c1          67                    69
COc1cc(O)nc(OC)c1               COc1cc(OC)[nH]c(=O)c1             12                    11
COc1cc(OC(C)=O)nc(C(N)=O)c1     C=C(O)Oc1cc(OC)cc(C(=N)O)n1       146                   152
COc1cc(OC(C)=O)nc(C(N)=O)c1     COc1cc(OC(C)=O)nc(C(=N)O)c1       49                    51
COc1cc(OC(C)=O)nc(C(N)=O)c1     C=C(O)Oc1cc(OC)cc(C(N)=O)n1       93                    97